Relaxed molecules: calculated positions (Å); atoms in the order of the SMILES, hydrogens last

atom  x (Å)   y (Å)   z (Å)
C1    2.754   -0.151  1.647
N2    2.344   0.752   0.598
C3    2.758   2.127   0.798
C4    1.085   0.572   0.067
C5    0.240   -0.445  0.328
C6    -1.045  -0.635  -0.345
C7    -2.012  -1.455  0.249
C8    -3.251  -1.649  -0.346
C9    -3.564  -1.032  -1.551
C10   -2.598  -0.228  -2.144
Cl11  -2.954  0.536   -3.661
C12   -1.353  -0.031  -1.570
H13   2.677   -1.180  1.300
H14   3.791   0.052   1.902
H15   2.141   -0.041  2.550
H16   3.841   2.171   0.890
H17   2.458   2.725   -0.061
H18   2.312   2.567   1.698
H19   0.804   1.342   -0.641
H20   0.486   -1.171  1.091
H21   -1.786  -1.936  1.191
H22   -3.983  -2.286  0.131
H23   -4.520  -1.174  -2.029
H24   -0.624  0.570   -2.093

Bonds of each atom but hydrogen, with their lengths:
C1: N2 1.444, H13 1.089, H14 1.087, H15 1.097
N2: C1 1.444, C3 1.450, C4 1.378
C3: N2 1.450, H16 1.088, H17 1.089, H18 1.097
C4: N2 1.378, C5 1.348, H19 1.083
C5: C4 1.348, C6 1.463, H20 1.082
C6: C5 1.463, C7 1.400, C12 1.400
C7: C6 1.400, C8 1.388, H21 1.082
C8: C7 1.388, C9 1.389, H22 1.081
C9: C8 1.389, C10 1.390, H23 1.078
C10: C9 1.390, Cl11 1.735, C12 1.385
Cl11: C10 1.735
C12: C6 1.400, C10 1.385, H24 1.080

Double bond: C4=C5
Aromatic bonds: C6:C7, C6:C12, C7:C8, C8:C9, C9:C10, C10:C12

SMILES: CN(C)/C=C/c1cccc(Cl)c1


atom  x (Å)   y (Å)   z (Å)
C1    0.753   -3.178  2.868
O2    0.978   -1.815  3.143
C3    1.178   -1.015  2.051
C4    1.237   -1.417  0.772
N5    1.552   -0.597  -0.314
C6    1.811   0.797   -0.032
C7    0.846   -0.915  -1.541
C8    -0.684  -0.795  -1.499
C9    -1.171  0.596   -1.203
C10   -1.046  1.609   -2.154
C11   -1.438  2.911   -1.864
C12   -1.969  3.217   -0.616
C13   -2.113  2.212   0.335
C14   -1.715  0.912   0.041
H15   0.599   -3.665  3.825
H16   -0.134  -3.312  2.242
H17   1.613   -3.626  2.363
H18   1.314   0.012   2.350
H19   1.083   -2.454  0.503
H20   2.078   1.298   -0.959
H21   0.958   1.326   0.410
H22   2.654   0.867   0.657
H23   1.097   -1.946  -1.810
H24   1.246   -0.272  -2.326
H25   -1.073  -1.129  -2.465
H26   -1.070  -1.482  -0.742
H27   -0.639  1.376   -3.130
H28   -1.333  3.683   -2.613
H29   -2.273  4.229   -0.387
H30   -2.530  2.441   1.306
H31   -1.810  0.134   0.788

Bonds of each atom but hydrogen, with their lengths:
C1: O2 1.409, H15 1.085, H16 1.094, H17 1.093
O2: C1 1.409, C3 1.368
C3: O2 1.368, C4 1.342, H18 1.078
C4: C3 1.342, N5 1.397, H19 1.082
N5: C4 1.397, C6 1.446, C7 1.451
C6: N5 1.446, H20 1.087, H21 1.097, H22 1.091
C7: N5 1.451, C8 1.535, H23 1.095, H24 1.091
C8: C7 1.535, C9 1.503, H25 1.094, H26 1.093
C9: C8 1.503, C10 1.395, C14 1.394
C10: C9 1.395, C11 1.390, H27 1.083
C11: C10 1.390, C12 1.390, H28 1.081
C12: C11 1.390, C13 1.391, H29 1.081
C13: C12 1.391, C14 1.391, H30 1.081
C14: C9 1.394, C13 1.391, H31 1.083

Double bond: C3=C4
Aromatic bonds: C9:C10, C9:C14, C10:C11, C11:C12, C12:C13, C13:C14

SMILES: CO/C=C/N(C)CCc1ccccc1